Reaction thermochemistry (calculated, gas phase, 298.15 K, ±2 to 5 kJ/mol)

reaction	type	reaction enthalpy (kJ/mol)	Gibbs energy of reaction (kJ/mol)
CSC1(C#N)CCCC1 + C (methane) → C#N (hydrogen cyanide) + CSC1(C)CCCC1	exchange of groups with methane	35	34
CSC1(C#N)CCCC1 + O (water) → CSC1(C(N)=O)CCCC1	addition of water to the C≡N bond	-82	-33
CSC1(C#N)CCCC1 + ClCl (chlorine) → CSC1(C#N)CCCC1Cl + Cl (hydrogen chloride)	chlorination of a saturated carbon	-122	-119
CSC1(C#N)CCCC1 + ClCl (chlorine) → CSC1(C#N)CCC(Cl)C1 + Cl (hydrogen chloride)	chlorination of a saturated carbon	-127	-122
CSC1(C#N)CCCC1 + OO (hydrogen peroxide) → CS(=O)C1(C#N)CCCC1 + O (water)	oxidation of the sulfur atom with hydrogen peroxide	-223	-214
CSC1(C(=O)O)CC1 → CSC1CC1 (methylthiocyclopropane) + O=C=O (carbon dioxide)	loss of carbon dioxide	-18	-65
CSC1(C(=O)O)CC1 + OO (hydrogen peroxide) → CS(=O)C1(C(=O)O)CC1 + O (water)	oxidation of the sulfur atom with hydrogen peroxide	-228	-219
CSC1(C(=O)O)CC1 + C (methane) → CSC1(C)CC1 + O=CO (formic acid)	exchange of groups with methane	39	29
CSC1(C(=O)O)CC1 + ClCl (chlorine) → O=C(O)C1(SCCl)CC1 + Cl (hydrogen chloride)	chlorination of a saturated carbon	-113	-110
CSC1(C(=O)O)CC1 + CN (methylamine) → CNC(=O)C1(SC)CC1 + O (water)	condensation of the acid with methylamine	-42	-40
CSC1(C(=O)O)CC1 + [H][H] (hydrogen) → CCC(SC)C(=O)O	opening of the three-membered ring with hydrogen	-142	-111
CSC1(C(=O)O)CC1 + [H][H] (hydrogen) → CSC(C)(C)C(=O)O	opening of the three-membered ring with hydrogen	-150	-117
CSC1(C(=O)O)CC1 + CO (methanol) → COC(=O)C1(SC)CC1 + O (water)	esterification with methanol	-21	-16
CSC1(C(C)(C)C)CCC(F)C(C(=O)Nc2cccs2)C1 + O[N+](=O)[O-] (nitric acid) → CSC1(C(C)(C)C)CCC(F)C(C(=O)Nc2cc([N+](=O)[O-])cs2)C1 + O (water)	nitration of the aromatic ring with nitric acid	-128	-120
CSC1(C(C)(C)C)CCC(F)C(C(=O)Nc2cccs2)C1 + ClCl (chlorine) → CSC1(C(C)(C)C)CCC(F)C(C(=O)Nc2cc(Cl)cs2)C1 + Cl (hydrogen chloride)	chlorination of the aromatic ring	-115	-113
CSC1(C(C)(C)C)CCC(F)C(C(=O)Nc2cccs2)C1 + ClCl (chlorine) → CSC1(C(C)(C)C)CCC(F)C(Cl)(C(=O)Nc2cccs2)C1 + Cl (hydrogen chloride)	chlorination of a saturated carbon	-102	-98
CSC1(C(C)(C)C)CCC(F)C(C(=O)Nc2cccs2)C1 + ClCl (chlorine) → CSC1(C(C)(C)C)CC(C(=O)Nc2cccs2)C(F)CC1Cl + Cl (hydrogen chloride)	chlorination of a saturated carbon	-101	-96
CSC1(C(C)(C)C)CCC(F)C(C(=O)Nc2cccs2)C1 + OO (hydrogen peroxide) → CS(=O)C1(C(C)(C)C)CCC(F)C(C(=O)Nc2cccs2)C1 + O (water)	oxidation of the sulfur atom with hydrogen peroxide	-192	-186
CSC1(C(C)(C)C)CCC(F)C(C(=O)Nc2cccs2)C1 + O (water) → CSC1(C(C)(C)C)CCC(F)C(C(=O)O)C1 + Nc1cccs1 (2-aminothiophene)	hydrolysis of the C(=O)-N bond	23	11
CSC1(C(C)(C)C)CCC(F)C(C(=O)Nc2cccs2)C1 + ClCl (chlorine) → CSC1(C(C)(C)C)CCC(F)C(C(=O)Nc2sccc2Cl)C1 + Cl (hydrogen chloride)	chlorination of the aromatic ring	-119	-115
CSC1(C(C)(C)C)CCC(F)C(C(=O)Nc2cccs2)C1 + O[N+](=O)[O-] (nitric acid) → CSC1(C(C)(C)C)CCC(F)C(C(=O)Nc2sccc2[N+](=O)[O-])C1 + O (water)	nitration of the aromatic ring with nitric acid	-142	-131
CSC1(C(C)(C)CC(C)(C)C)CC1 + C (methane) → CCC(C)(C)C + CSC1(C(C)C)CC1	exchange of groups with methane	-15	-31
CSC1(C(C)(C)CC(C)(C)C)CC1 + [H][H] (hydrogen) → CCC(SC)C(C)(C)CC(C)(C)C	opening of the three-membered ring with hydrogen	-142	-111
CSC1(C(C)(C)CC(C)(C)C)CC1 + ClCl (chlorine) → CSC1(C(C)(CCl)CC(C)(C)C)CC1 + Cl (hydrogen chloride)	chlorination of a saturated carbon	-121	-117
CSC1(C(C)(C)CC(C)(C)C)CC1 + ClCl (chlorine) → CSC1(C(C)(C)CC(C)(C)C)CC1Cl + Cl (hydrogen chloride)	chlorination of a saturated carbon	-107	-105
CSC1(C(C)(C)CC(C)(C)C)CC1 + OO (hydrogen peroxide) → CS(=O)C1(C(C)(C)CC(C)(C)C)CC1 + O (water)	oxidation of the sulfur atom with hydrogen peroxide	-216	-210
CSC1(C(C)(C)CC(C)(C)C)CC1 + [H][H] (hydrogen) → CSC(C)(C)C(C)(C)CC(C)(C)C	opening of the three-membered ring with hydrogen	-137	-101